## Tautomeric equilibria, calculated (isolated molecules, 298.15 K, machine-learned potential, ±0.4 kcal/mol)

tautomer A: tautomer B; ΔH (A to B) (kcal/mol); ΔG (A to B) (kcal/mol); B at equilibrium (%)
- C=C(O)c1cncs1: CC(=O)c1cncs1; -12.8; -13.2; >99
- O=NCC1CCNC1: ON=CC1CCNC1; -15.3; -15.5; >99
- CSCOC(O)=CCl: CSCOC(=O)CCl; -21.5; -21.7; >99